# Geometry of CC(=O)Oc1ccc2cccc(C)c2c1, C13H12O2, calculated (isolated molecules, Å, at the energy minimum)

Rotational constants (GHz): 1.404, 0.348, 0.293

27
CC(=O)Oc1ccc2cccc(C)c2c1 C13H12O2
C 2.59 3.27 -2.46
C 1.59 2.16 -2.28
O 0.69 1.89 -3.02
O 1.84 1.49 -1.12
C 1.00 0.42 -0.81
C 0.98 -0.71 -1.64
C 0.20 -1.78 -1.28
C -0.57 -1.76 -0.08
C -1.38 -2.86 0.29
C -2.11 -2.81 1.45
C -2.06 -1.67 2.27
C -1.29 -0.58 1.95
C -1.26 0.63 2.84
C -0.52 -0.61 0.75
C 0.29 0.49 0.35
H 3.59 2.86 -2.46
H 2.39 3.78 -3.39
H 2.51 3.96 -1.63
H 1.55 -0.72 -2.55
H 0.16 -2.66 -1.90
H -1.40 -3.73 -0.35
H -2.73 -3.65 1.73
H -2.65 -1.65 3.18
H -1.91 0.49 3.70
H -1.59 1.53 2.31
H -0.25 0.83 3.21
H 0.35 1.38 0.96